Calculated enthalpies of homolysis (isolated molecules, 298.15 K, from a machine-learned potential, ±0.5 kcal/mol)

COc1ccc(C(Br)CCc2ccccc2)cc1:

bond	radicals formed	enthalpy of homolysis (kcal/mol)
C-O	[CH3] + [O]c1ccc(C(Br)CCc2ccccc2)cc1	64.7
C-O	C[O] + BrC(CCc1ccccc1)c1cc[c]cc1	102.3
C-C	COc1cc[c]cc1 + Br[CH]CCc1ccccc1	103.5
C-Br	COc1ccc([CH]CCc2ccccc2)cc1 + [Br]	59.6
C-C	COc1ccc([CH]Br)cc1 + [CH2]Cc1ccccc1	80.1
C-C	[CH2]C(Br)c1ccc(OC)cc1 + [CH2]c1ccccc1	77.0
C-C	[CH2]CC(Br)c1ccc(OC)cc1 + [c]1ccccc1	104.1
C-H	[CH2]Oc1ccc(C(Br)CCc2ccccc2)cc1 + [H]	97.8
C-H	COc1[c]cc(C(Br)CCc2ccccc2)cc1 + [H]	112.7
C-H	COc1c[c]c(C(Br)CCc2ccccc2)cc1 + [H]	112.6
C-H	COc1ccc([C](Br)CCc2ccccc2)cc1 + [H]	88.4
C-H	COc1ccc(C(Br)[CH]Cc2ccccc2)cc1 + [H]	96.2
C-H	COc1ccc(C(Br)C[CH]c2ccccc2)cc1 + [H]	89.5
C-H	COc1ccc(C(Br)CCc2[c]cccc2)cc1 + [H]	112.4
C-H	COc1ccc(C(Br)CCc2c[c]ccc2)cc1 + [H]	112.4
C-H	COc1ccc(C(Br)CCc2cc[c]cc2)cc1 + [H]	112.9

COc1ccc(CCC(Br)c2cccs2)cc1:

bond	radicals formed	enthalpy of homolysis (kcal/mol)
C-O	[CH3] + [O]c1ccc(CCC(Br)c2cccs2)cc1	64.2
C-O	C[O] + BrC(CCc1cc[c]cc1)c1cccs1	101.8
C-C	COc1cc[c]cc1 + [CH2]CC(Br)c1cccs1	105.1
C-C	[CH2]c1ccc(OC)cc1 + [CH2]C(Br)c1cccs1	77.1
C-C	[CH2]Cc1ccc(OC)cc1 + Br[CH]c1cccs1	78.2
C-Br	COc1ccc(CC[CH]c2cccs2)cc1 + [Br]	56.3
C-C	COc1ccc(CC[CH]Br)cc1 + [c]1cccs1	107.3
C-H	[CH2]Oc1ccc(CCC(Br)c2cccs2)cc1 + [H]	97.5
C-H	COc1[c]cc(CCC(Br)c2cccs2)cc1 + [H]	112.4
C-H	COc1c[c]c(CCC(Br)c2cccs2)cc1 + [H]	112.4
C-H	COc1ccc([CH]CC(Br)c2cccs2)cc1 + [H]	89.4
C-H	COc1ccc(C[CH]C(Br)c2cccs2)cc1 + [H]	96.9
C-H	COc1ccc(CC[C](Br)c2cccs2)cc1 + [H]	83.4
C-H	COc1ccc(CCC(Br)c2[c]ccs2)cc1 + [H]	115.9
C-H	COc1ccc(CCC(Br)c2c[c]cs2)cc1 + [H]	115.6
C-H	COc1ccc(CCC(Br)c2cc[c]s2)cc1 + [H]	117.6

CP(C)CCC(Br)CCl:

bond	radicals formed	enthalpy of homolysis (kcal/mol)
C-P	[CH3] + C[P]CCC(Br)CCl	74.5
C-P	C[P]C + [CH2]CC(Br)CCl	73.3
C-C	[CH2]P(C)C + [CH2]C(Br)CCl	83.1
C-C	[CH2]CP(C)C + ClC[CH]Br	88.4
C-Br	CP(C)CC[CH]CCl + [Br]	70.0
C-C	CP(C)CC[CH]Br + [CH2]Cl	88.2
C-Cl	[CH2]C(Br)CCP(C)C + [Cl]	82.6
C-H	[CH2]P(C)CCC(Br)CCl + [H]	97.8
C-H	CP(C)[CH]CC(Br)CCl + [H]	95.4
C-H	CP(C)C[CH]C(Br)CCl + [H]	94.6
C-H	CP(C)CC[C](Br)CCl + [H]	96.9
C-H	CP(C)CCC(Br)[CH]Cl + [H]	96.4

CP(C)CCC(Br)c1ccco1:

bond	radicals formed	enthalpy of homolysis (kcal/mol)
C-P	[CH3] + C[P]CCC(Br)c1ccco1	74.8
C-P	C[P]C + [CH2]CC(Br)c1ccco1	73.5
C-C	[CH2]P(C)C + [CH2]C(Br)c1ccco1	83.0
C-C	[CH2]CP(C)C + Br[CH]c1ccco1	75.8
C-Br	CP(C)CC[CH]c1ccco1 + [Br]	56.1
C-C	CP(C)CC[CH]Br + [c]1ccco1	110.8
C-H	[CH2]P(C)CCC(Br)c1ccco1 + [H]	97.8
C-H	CP(C)[CH]CC(Br)c1ccco1 + [H]	94.9
C-H	CP(C)C[CH]C(Br)c1ccco1 + [H]	94.8
C-H	CP(C)CC[C](Br)c1ccco1 + [H]	85.0
C-H	CP(C)CCC(Br)c1[c]cco1 + [H]	120.3
C-H	CP(C)CCC(Br)c1c[c]co1 + [H]	120.0
C-H	CP(C)CCC(Br)c1cc[c]o1 + [H]	119.9

CS(=O)(=O)C(Br)CCC(=O)O:

bond	radicals formed	enthalpy of homolysis (kcal/mol)
C-S	[CH3] + O=C(O)CCC(Br)[S](=O)=O	72.9
C-S	C[S](=O)=O + O=C(O)CC[CH]Br	67.6
C-Br	CS(=O)(=O)[CH]CCC(=O)O + [Br]	67.9
C-C	CS(=O)(=O)[CH]Br + [CH2]CC(=O)O	91.0
C-C	[CH2]C(Br)S(C)(=O)=O + [CH2]C(=O)O	86.2
C-C	[CH2]CC(Br)S(C)(=O)=O + O=[C]O	94.0
C-O	CS(=O)(=O)C(Br)CC[C]=O + [OH]	110.3
C-H	[CH2]S(=O)(=O)C(Br)CCC(=O)O + [H]	105.0
C-H	CS(=O)(=O)[C](Br)CCC(=O)O + [H]	97.6
C-H	CS(=O)(=O)C(Br)[CH]CC(=O)O + [H]	98.4
C-H	CS(=O)(=O)C(Br)C[CH]C(=O)O + [H]	95.1
O-H	CS(=O)(=O)C(Br)CCC([O])=O + [H]	111.1

CS(=O)(=O)C(Br)CC[N+](=O)[O-]:

bond	radicals formed	enthalpy of homolysis (kcal/mol)
C-S	[CH3] + O=[N+]([O-])CCC(Br)[S](=O)=O	73.6
C-S	C[S](=O)=O + O=[N+]([O-])CC[CH]Br	66.6
C-Br	CS(=O)(=O)[CH]CC[N+](=O)[O-] + [Br]	66.5
C-C	CS(=O)(=O)[CH]Br + [CH2]C[N+](=O)[O-]	90.3
C-C	[CH2]C(Br)S(C)(=O)=O + [CH2][N+](=O)[O-]	88.9
C-H	[CH2]S(=O)(=O)C(Br)CC[N+](=O)[O-] + [H]	104.7
C-H	CS(=O)(=O)[C](Br)CC[N+](=O)[O-] + [H]	95.8
C-H	CS(=O)(=O)C(Br)[CH]C[N+](=O)[O-] + [H]	99.3
C-H	CS(=O)(=O)C(Br)C[CH][N+](=O)[O-] + [H]	96.6
C-N	[CH2]CC(Br)S(C)(=O)=O + O=[N+][O-]	61.0

CS(=O)(=O)CCC(F)Br:

bond	radicals formed	enthalpy of homolysis (kcal/mol)
C-S	[CH3] + O=[S](=O)CCC(F)Br	72.9
C-S	C[S](=O)=O + [CH2]CC(F)Br	71.8
C-C	[CH2]S(C)(=O)=O + [CH2]C(F)Br	91.7
C-C	[CH2]CS(C)(=O)=O + F[CH]Br	91.6
C-F	CS(=O)(=O)CC[CH]Br + [F]	111.8
C-Br	CS(=O)(=O)CC[CH]F + [Br]	70.6
C-H	[CH2]S(=O)(=O)CCC(F)Br + [H]	104.8
C-H	CS(=O)(=O)[CH]CC(F)Br + [H]	100.6
C-H	CS(=O)(=O)C[CH]C(F)Br + [H]	97.7
C-H	CS(=O)(=O)CC[C](F)Br + [H]	98.9

CSCCC(Br)c1ccc([N+](=O)[O-])cc1:

bond	radicals formed	enthalpy of homolysis (kcal/mol)
C-S	[CH3] + O=[N+]([O-])c1ccc(C(Br)CC[S])cc1	73.9
C-S	C[S] + [CH2]CC(Br)c1ccc([N+](=O)[O-])cc1	74.0
C-C	[CH2]SC + [CH2]C(Br)c1ccc([N+](=O)[O-])cc1	81.2
C-C	[CH2]CSC + O=[N+]([O-])c1ccc([CH]Br)cc1	77.7
C-Br	CSCC[CH]c1ccc([N+](=O)[O-])cc1 + [Br]	58.7
C-C	CSCC[CH]Br + O=[N+]([O-])c1cc[c]cc1	102.8
C-H	[CH2]SCCC(Br)c1ccc([N+](=O)[O-])cc1 + [H]	93.7
C-H	CS[CH]CC(Br)c1ccc([N+](=O)[O-])cc1 + [H]	92.5
C-H	CSC[CH]C(Br)c1ccc([N+](=O)[O-])cc1 + [H]	96.0
C-H	CSCC[C](Br)c1ccc([N+](=O)[O-])cc1 + [H]	87.5
C-H	CSCCC(Br)c1[c]cc([N+](=O)[O-])cc1 + [H]	113.7
C-H	CSCCC(Br)c1c[c]c([N+](=O)[O-])cc1 + [H]	115.7
C-N	CSCCC(Br)c1cc[c]cc1 + O=[N+][O-]	73.6